Isomers of C9H10O3 (calculated, isolated molecules, 298.15 K, ±2 kJ/mol)

isomer: ΔH relative to the lowest isomer listed (kJ/mol)
C#CC/C=C/C(=O)CCC(=O)O: 0.0
CC#CCC(=O)/C=C(\O)[C@H]1CO1: 126.4